Bond lengths and angles, calculated (gas phase, atoms numbered as in the SMILES, hydrogens last):

C=CCCC(=O)S:

{"bond": "C1=C2", "length_angstrom": 1.332}
{"bond": "C2-C3", "length_angstrom": 1.498}
{"bond": "C3-C4", "length_angstrom": 1.526}
{"bond": "C4-C5", "length_angstrom": 1.512}
{"bond": "C5=O6", "length_angstrom": 1.202}
{"bond": "C5-S7", "length_angstrom": 1.789}

{"angle": "C1-C2-C3", "value_degrees": 123.8}
{"angle": "C2-C3-C4", "value_degrees": 112.6}
{"angle": "C3-C4-C5", "value_degrees": 112.8}
{"angle": "C4-C5-O6", "value_degrees": 124.5}
{"angle": "C4-C5-S7", "value_degrees": 112.8}
{"angle": "O6-C5-S7", "value_degrees": 122.7}

C[C@](N)(C#N)S(C)(=O)=O:

{"bond": "C1-C2", "length_angstrom": 1.521}
{"bond": "C2-N3", "length_angstrom": 1.440}
{"bond": "C2-C4", "length_angstrom": 1.468}
{"bond": "C4#N5", "length_angstrom": 1.156}
{"bond": "C2-S6", "length_angstrom": 1.850}
{"bond": "S6-C7", "length_angstrom": 1.765}
{"bond": "S6=O8", "length_angstrom": 1.435}
{"bond": "S6=O9", "length_angstrom": 1.433}

{"angle": "C1-C2-N3", "value_degrees": 110.7}
{"angle": "C1-C2-C4", "value_degrees": 111.0}
{"angle": "C1-C2-S6", "value_degrees": 110.2}
{"angle": "N3-C2-C4", "value_degrees": 110.3}
{"angle": "N3-C2-S6", "value_degrees": 107.5}
{"angle": "C4-C2-S6", "value_degrees": 107.0}
{"angle": "C2-C4-N5", "value_degrees": 176.6}
{"angle": "C2-S6-C7", "value_degrees": 106.7}
{"angle": "C2-S6-O8", "value_degrees": 105.6}
{"angle": "C2-S6-O9", "value_degrees": 106.2}
{"angle": "C7-S6-O8", "value_degrees": 109.0}
{"angle": "C7-S6-O9", "value_degrees": 108.4}
{"angle": "O8-S6-O9", "value_degrees": 120.1}

C#Cc1cocc1CC:

{"bond": "C1#C2", "length_angstrom": 1.207}
{"bond": "C2-C3", "length_angstrom": 1.419}
{"bond": "C3:C4", "length_angstrom": 1.361}
{"bond": "C4:O5", "length_angstrom": 1.351}
{"bond": "O5:C6", "length_angstrom": 1.365}
{"bond": "C6:C7", "length_angstrom": 1.353}
{"bond": "C7-C8", "length_angstrom": 1.492}
{"bond": "C8-C9", "length_angstrom": 1.528}
{"bond": "C7:C3", "length_angstrom": 1.445}

{"angle": "C1-C2-C3", "value_degrees": 177.9}
{"angle": "C2-C3-C4", "value_degrees": 127.2}
{"angle": "C2-C3-C7", "value_degrees": 126.5}
{"angle": "C4-C3-C7", "value_degrees": 106.2}
{"angle": "C3-C4-O5", "value_degrees": 110.7}
{"angle": "C4-O5-C6", "value_degrees": 106.6}
{"angle": "O5-C6-C7", "value_degrees": 111.4}
{"angle": "C6-C7-C8", "value_degrees": 128.5}
{"angle": "C6-C7-C3", "value_degrees": 105.1}
{"angle": "C8-C7-C3", "value_degrees": 126.4}
{"angle": "C7-C8-C9", "value_degrees": 112.3}

C=CC[C@H](F)c1ccccc1:

{"bond": "C1=C2", "length_angstrom": 1.332}
{"bond": "C2-C3", "length_angstrom": 1.497}
{"bond": "C3-C4", "length_angstrom": 1.523}
{"bond": "C4-F5", "length_angstrom": 1.395}
{"bond": "C4-C6", "length_angstrom": 1.501}
{"bond": "C6:C7", "length_angstrom": 1.394}
{"bond": "C7:C8", "length_angstrom": 1.389}
{"bond": "C8:C9", "length_angstrom": 1.392}
{"bond": "C9:C10", "length_angstrom": 1.390}
{"bond": "C10:C11", "length_angstrom": 1.391}
{"bond": "C11:C6", "length_angstrom": 1.392}

{"angle": "C1-C2-C3", "value_degrees": 123.8}
{"angle": "C2-C3-C4", "value_degrees": 112.4}
{"angle": "C3-C4-F5", "value_degrees": 107.2}
{"angle": "C3-C4-C6", "value_degrees": 113.4}
{"angle": "F5-C4-C6", "value_degrees": 109.3}
{"angle": "C4-C6-C7", "value_degrees": 120.4}
{"angle": "C4-C6-C11", "value_degrees": 120.1}
{"angle": "C7-C6-C11", "value_degrees": 119.4}
{"angle": "C6-C7-C8", "value_degrees": 120.2}
{"angle": "C7-C8-C9", "value_degrees": 120.2}
{"angle": "C8-C9-C10", "value_degrees": 119.8}
{"angle": "C9-C10-C11", "value_degrees": 120.0}
{"angle": "C10-C11-C6", "value_degrees": 120.4}

C=C/C=C\c1cccc(Oc2ccccc2)c1:

{"bond": "C1=C2", "length_angstrom": 1.340}
{"bond": "C2-C3", "length_angstrom": 1.453}
{"bond": "C3=C4", "length_angstrom": 1.347}
{"bond": "C4-C5", "length_angstrom": 1.470}
{"bond": "C5:C6", "length_angstrom": 1.399}
{"bond": "C6:C7", "length_angstrom": 1.389}
{"bond": "C7:C8", "length_angstrom": 1.390}
{"bond": "C8:C9", "length_angstrom": 1.389}
{"bond": "C9-O10", "length_angstrom": 1.376}
{"bond": "O10-C11", "length_angstrom": 1.378}
{"bond": "C11:C12", "length_angstrom": 1.392}
{"bond": "C12:C13", "length_angstrom": 1.390}
{"bond": "C13:C14", "length_angstrom": 1.392}
{"bond": "C14:C15", "length_angstrom": 1.390}
{"bond": "C15:C16", "length_angstrom": 1.391}
{"bond": "C9:C17", "length_angstrom": 1.389}
{"bond": "C17:C5", "length_angstrom": 1.397}
{"bond": "C16:C11", "length_angstrom": 1.387}

{"angle": "C1-C2-C3", "value_degrees": 122.6}
{"angle": "C2-C3-C4", "value_degrees": 127.2}
{"angle": "C3-C4-C5", "value_degrees": 127.2}
{"angle": "C4-C5-C6", "value_degrees": 119.4}
{"angle": "C4-C5-C17", "value_degrees": 121.7}
{"angle": "C6-C5-C17", "value_degrees": 118.9}
{"angle": "C5-C6-C7", "value_degrees": 120.4}
{"angle": "C6-C7-C8", "value_degrees": 120.6}
{"angle": "C7-C8-C9", "value_degrees": 118.9}
{"angle": "C8-C9-O10", "value_degrees": 117.1}
{"angle": "C8-C9-C17", "value_degrees": 121.1}
{"angle": "O10-C9-C17", "value_degrees": 121.8}
{"angle": "C9-O10-C11", "value_degrees": 117.6}
{"angle": "O10-C11-C12", "value_degrees": 121.5}

C=C[C@H]1CCC[C@]2(C(C)(C)C)OC[C@H](O[C@]3(NN)C[C@H]3CN)[C@@H]2C1:

{"bond": "C1=C2", "length_angstrom": 1.332}
{"bond": "C2-C3", "length_angstrom": 1.500}
{"bond": "C3-C4", "length_angstrom": 1.526}
{"bond": "C4-C5", "length_angstrom": 1.522}
{"bond": "C5-C6", "length_angstrom": 1.529}
{"bond": "C6-C7", "length_angstrom": 1.534}
{"bond": "C7-C8", "length_angstrom": 1.565}
{"bond": "C8-C9", "length_angstrom": 1.533}
{"bond": "C8-C10", "length_angstrom": 1.533}
{"bond": "C8-C11", "length_angstrom": 1.530}
{"bond": "C7-O12", "length_angstrom": 1.448}
{"bond": "O12-C13", "length_angstrom": 1.410}
{"bond": "C13-C14", "length_angstrom": 1.518}
{"bond": "C14-O15", "length_angstrom": 1.422}
{"bond": "O15-C16", "length_angstrom": 1.404}
{"bond": "C16-N17", "length_angstrom": 1.421}
{"bond": "N17-N18", "length_angstrom": 1.430}
{"bond": "C16-C19", "length_angstrom": 1.493}
{"bond": "C19-C20", "length_angstrom": 1.521}
{"bond": "C20-C21", "length_angstrom": 1.508}
{"bond": "C21-N22", "length_angstrom": 1.461}
{"bond": "C14-C23", "length_angstrom": 1.546}
{"bond": "C23-C24", "length_angstrom": 1.530}
{"bond": "C24-C3", "length_angstrom": 1.537}
{"bond": "C23-C7", "length_angstrom": 1.555}
{"bond": "C20-C16", "length_angstrom": 1.494}

{"angle": "C1-C2-C3", "value_degrees": 124.7}
{"angle": "C2-C3-C4", "value_degrees": 109.6}
{"angle": "C2-C3-C24", "value_degrees": 108.7}
{"angle": "C4-C3-C24", "value_degrees": 112.5}
{"angle": "C3-C4-C5", "value_degrees": 115.1}
{"angle": "C4-C5-C6", "value_degrees": 115.4}
{"angle": "C5-C6-C7", "value_degrees": 116.3}
{"angle": "C6-C7-C8", "value_degrees": 110.8}
{"angle": "C6-C7-O12", "value_degrees": 107.6}
{"angle": "C6-C7-C23", "value_degrees": 114.4}
{"angle": "C8-C7-O12", "value_degrees": 105.9}
{"angle": "C8-C7-C23", "value_degrees": 111.4}
{"angle": "O12-C7-C23", "value_degrees": 106.1}
{"angle": "C7-C8-C9", "value_degrees": 110.7}